Bond dissociation enthalpies of CN(C)COC(=O)c1cccc(S(C)(=O)=O)c1 (computed, gas phase, 298.15 K, ±0.6 kcal/mol):

bond	radicals formed	bond dissociation enthalpy (kcal/mol)
C-S	CN(C)COC(=O)c1cccc([S](=O)=O)c1 + [CH3]	71.9
C-N	[CH3] + C[N]COC(=O)c1cccc(S(C)(=O)=O)c1	82.2
C-S	CN(C)COC(=O)c1c[c]ccc1 + C[S](=O)=O	82.8
C-N	C[N]C + [CH2]OC(=O)c1cccc(S(C)(=O)=O)c1	84.4
C-O	[CH2]N(C)C + CS(=O)(=O)c1cccc(C([O])=O)c1	87.5
C-H	[CH2]N(C)COC(=O)c1cccc(S(C)(=O)=O)c1 + [H]	93.9
C-H	CN(C)[CH]OC(=O)c1cccc(S(C)(=O)=O)c1 + [H]	95.9
C-O	CN(C)C[O] + CS(=O)(=O)c1cccc([C]=O)c1	101.8
C-H	[CH2]S(=O)(=O)c1cccc(C(=O)OCN(C)C)c1 + [H]	104.4
C-C	CN(C)CO[C]=O + CS(=O)(=O)c1c[c]ccc1	106.0
C-H	CN(C)COC(=O)c1c[c]cc(S(C)(=O)=O)c1 + [H]	113.4
C-H	CN(C)COC(=O)c1cc[c]c(S(C)(=O)=O)c1 + [H]	114.6
C-H	CN(C)COC(=O)c1[c]ccc(S(C)(=O)=O)c1 + [H]	114.8
C-H	CN(C)COC(=O)c1[c]c(S(C)(=O)=O)ccc1 + [H]	115.3